# Bonds broken and formed, calculated (isolated molecules, 298.15 K, bond dissociation enthalpies in kcal/mol, ±0.5 kcal/mol)

O=C(CC1CCC1)CC(O)c1ccncc1 + chloromethane (CCl) → (2-oxopropyl)cyclobutane (CC(=O)CC1CCC1) + OC(CCl)c1ccncc1
Broken: C-C in O=C(CC1CCC1)CC(O)c1ccncc1 86.9, C-Cl in chloromethane (CCl) 83.6
Formed: C-C in (2-oxopropyl)cyclobutane (CC(=O)CC1CCC1) 84.2, C-Cl in OC(CCl)c1ccncc1 86.7
ΔH = 170.5 - 170.9 = -0.4 kcal/mol

O=C(CCO)CCO + chlorine (ClCl) → O=C(CCl)CCO + OCCl
Broken: C-C in O=C(CCO)CCO 80.9, Cl-Cl in chlorine (ClCl) 57.8
Formed: C-Cl in O=C(CCl)CCO 75.7, C-Cl in OCCl 83.2
ΔH = 138.7 - 158.9 = -20.2 kcal/mol

O=C(CCl)CCO + chlorine (ClCl) → O=C(Cl)CCO + dichloromethane (ClCCl)
Broken: C-C in O=C(CCl)CCO 80.6, Cl-Cl in chlorine (ClCl) 57.8
Formed: C-Cl in O=C(Cl)CCO 84.6, C-Cl in dichloromethane (ClCCl) 78.8
ΔH = 138.4 - 163.4 = -25.0 kcal/mol